**Proton affinities, calculated (isolated molecules, 298.15 K, ±0.4 kcal/mol)**

COC(=S)CF

| ion formed | atom | proton affinity (kcal/mol) |
| --- | --- | --- |
| COC(=[SH+])CF | S | 198.9 |
| C[OH+]C(=S)CF | O | 173.9 |

COC(=S)CN(C)C

| ion formed | atom | proton affinity (kcal/mol) |
| --- | --- | --- |
| COC(=S)C[NH+](C)C | N | 232.6 |

COC(=S)CNC(C)=O

| ion formed | atom | proton affinity (kcal/mol) |
| --- | --- | --- |
| COC(=S)CNC(C)=[OH+] | O | 215.1 |

COC(=S)CO

| ion formed | atom | proton affinity (kcal/mol) |
| --- | --- | --- |
| COC(=[SH+])CO | S | 202.4 |
| C[OH+]C(=S)CO | O | 179.6 |

COC(=S)CP(C)C

| ion formed | atom | proton affinity (kcal/mol) |
| --- | --- | --- |
| COC(=S)C[PH+](C)C | P | 227.9 |
| COC(=[SH+])CP(C)C | S | 208.7 |

COC(=S)C[SiH3]

| ion formed | atom | proton affinity (kcal/mol) |
| --- | --- | --- |
| COC(=[SH+])C[SiH3] | S | 205.8 |
| C[OH+]C(=S)C[SiH3] | O | 176.4 |

COCCOC(C)=S

| ion formed | atom | proton affinity (kcal/mol) |
| --- | --- | --- |
| C[OH+]CCOC(C)=S | O | 207.6 |
| COCCOC(C)=[SH+] | S | 205.0 |
| COCC[OH+]C(C)=S | O | 187.0 |

COCOC(C)=S

| ion formed | atom | proton affinity (kcal/mol) |
| --- | --- | --- |
| COCOC(C)=[SH+] | S | 206.4 |
| C[OH+]COC(C)=S | O | 196.7 |